Calculated positions (Å), displacements from the relaxed shape (Å), forces (eV/Å, ±0.009) and work on the way back, half of force times distance (eV), distorted molecules. Atoms in the order of the SMILES, hydrogens last

CC(C)/C(=C/Cl)C1CC1

atom x y z dx dy dz Fx Fy Fz work
C1 0.985 1.393 1.101 0.017 -0.045 -0.015 -1.049 2.568 1.117 0.075
C2 -0.353 0.799 0.777 0.007 0.029 0.020 -0.486 -1.701 -1.327 0.040
C3 -1.318 0.763 1.971 -0.031 0.010 0.007 1.231 -2.271 -0.154 0.031
C4 -0.073 -0.619 0.111 0.026 -0.031 -0.034 -2.593 1.274 3.099 0.106
C5 -0.555 -1.715 0.707 0.005 -0.012 -0.008 -0.526 0.123 0.519 0.004
Cl6 -0.233 -3.300 0.105 -0.001 -0.009 -0.006 -0.009 -0.185 0.017 -0.001
C7 0.696 -0.644 -1.060 -0.058 -0.013 0.019 2.963 0.041 -3.249 0.117
C8 0.231 -1.244 -2.360 0.003 -0.033 -0.001 -1.024 1.719 0.658 0.030
C9 0.415 0.293 -2.275 -0.041 0.024 -0.027 1.714 -3.247 1.113 0.089
H10 1.627 1.530 0.268 0.003 0.022 0.018 0.527 -0.282 -0.849 0.010
H11 1.463 0.853 1.878 -0.018 -0.012 -0.012 0.623 -0.592 0.670 0.006
H12 0.815 2.451 1.489 0.019 0.005 -0.006 0.232 -1.150 -0.255 0.000
H13 -0.810 1.415 -0.010 0.024 0.037 0.010 0.030 -0.164 0.083 0.002
H14 -1.453 1.752 2.282 0.008 -0.021 -0.026 -0.283 1.443 0.775 0.026
H15 -0.811 0.152 2.789 0.034 -0.045 -0.003 -0.904 0.830 -0.755 0.033
H16 -2.301 0.325 1.718 -0.048 0.017 -0.009 0.579 0.139 0.118 0.013
H17 -1.209 -1.717 1.598 -0.043 0.001 -0.007 0.661 0.033 -0.706 0.012
H18 1.777 -0.850 -0.891 -0.028 -0.040 -0.004 -0.730 0.357 -0.103 -0.003
H19 0.902 -1.802 -2.953 -0.003 -0.008 0.011 0.645 -0.430 -0.409 0.001
H20 -0.793 -1.576 -2.381 0.001 -0.016 -0.027 -0.099 -0.123 -0.049 -0.002
H21 -0.414 0.882 -2.173 0.005 -0.018 0.014 -1.953 1.278 -0.024 0.017
H22 1.265 0.703 -2.760 -0.025 0.000 0.018 0.452 0.340 -0.287 0.008

Sum of the work: 0.615 eV. Energy above the relaxed shape: 0.605 eV

CO[C@H]1CC[C@@H](CC(=O)O)C1

atom x y z dx dy dz Fx Fy Fz work
C1 -1.771 2.490 0.661 -0.072 -0.036 0.111 7.549 0.756 -12.393 0.973
O2 -1.232 1.178 0.274 0.060 -0.019 -0.049 -2.157 1.316 3.147 0.154
C3 -0.702 1.042 -0.986 -0.022 0.034 -0.038 1.500 0.148 0.424 0.022
C4 0.781 1.577 -0.957 0.050 -0.010 0.035 -1.995 1.206 -1.985 0.091
C5 1.487 0.560 -0.119 -0.034 -0.066 -0.015 2.936 3.206 2.564 0.175
C6 0.931 -0.750 -0.348 0.047 0.014 -0.009 -3.456 -2.123 0.223 0.097
C7 0.647 -1.541 0.939 -0.009 -0.048 -0.035 0.916 4.204 2.551 0.150
C8 0.230 -2.892 0.778 0.036 0.018 -0.011 -1.161 -2.708 -0.479 0.043
O9 0.143 -3.475 -0.285 0.048 0.020 -0.027 0.054 0.177 0.840 0.008
O10 -0.070 -3.490 1.980 0.030 0.006 0.009 -0.249 -1.667 -0.958 0.013
C11 -0.468 -0.447 -1.057 -0.035 0.037 0.044 1.437 -0.863 -3.506 0.118
H12 -2.218 2.497 1.448 0.059 -0.036 -0.022 -5.337 -0.501 8.955 0.247
H13 -0.889 3.219 0.671 -0.040 0.014 0.008 -1.000 -0.801 0.520 -0.016
H14 -2.314 2.880 -0.266 0.014 -0.008 0.004 -0.099 -0.520 1.490 -0.004
H15 -1.385 1.504 -1.718 -0.049 0.088 0.006 0.440 -0.274 -0.186 0.023
H16 1.087 1.577 -2.016 -0.002 0.034 0.007 0.310 -0.120 0.296 0.001
H17 0.770 2.654 -0.666 -0.019 0.029 0.002 0.421 -0.917 0.223 0.017
H18 1.354 0.898 0.975 -0.041 -0.016 0.034 0.165 -0.667 -1.423 0.022
H19 2.599 0.614 -0.293 0.011 -0.020 0.027 -1.005 -0.134 0.196 0.002
H20 1.521 -1.380 -0.979 -0.013 -0.001 -0.019 0.356 -0.239 -0.530 -0.003
H21 1.573 -1.546 1.593 0.000 -0.013 0.025 -0.743 -0.153 -0.665 0.007
H22 -0.086 -0.900 1.629 -0.003 0.067 0.048 1.197 -1.545 -1.542 0.091
H23 -0.303 -4.460 1.790 0.071 -0.062 0.028 0.487 2.107 0.177 0.046
H24 -0.298 -0.713 -2.175 0.021 0.010 -0.018 -0.404 0.352 1.612 0.017
H25 -1.321 -1.025 -0.753 -0.046 0.036 -0.030 -0.165 -0.241 0.447 0.007

Sum of the work: 2.301 eV. Energy above the relaxed shape: 2.133 eV